Bond lengths and angles, computed (isolated molecules, atoms numbered as in the SMILES, hydrogens last):

C=C[C@H](O/C=C/CC(C)=O)SC

| bond | length (Å) |
| --- | --- |
| C1=C2 | 1.331 |
| C2-C3 | 1.493 |
| C3-O4 | 1.411 |
| O4-C5 | 1.364 |
| C5=C6 | 1.331 |
| C6-C7 | 1.500 |
| C7-C8 | 1.521 |
| C8-C9 | 1.506 |
| C8=O10 | 1.211 |
| C3-S11 | 1.823 |
| S11-C12 | 1.801 |
| C1-H13 | 1.080 |
| C1-H14 | 1.079 |
| C2-H15 | 1.082 |
| C3-H16 | 1.096 |
| C5-H17 | 1.085 |
| C6-H18 | 1.083 |
| C7-H19 | 1.089 |
| C7-H20 | 1.092 |
| C9-H21 | 1.091 |
| C9-H22 | 1.085 |
| C9-H23 | 1.090 |
| C12-H24 | 1.087 |
| C12-H25 | 1.087 |
| C12-H26 | 1.087 |

| angle | value (degrees) |
| --- | --- |
| C1-C2-C3 | 124.8 |
| C2-C3-O4 | 109.1 |
| C2-C3-S11 | 111.3 |
| O4-C3-S11 | 112.5 |
| C3-O4-C5 | 114.8 |
| O4-C5-C6 | 121.4 |
| C5-C6-C7 | 122.6 |
| C6-C7-C8 | 110.1 |
| C7-C8-C9 | 116.6 |
| C7-C8-O10 | 121.1 |
| C9-C8-O10 | 122.3 |
| C3-S11-C12 | 98.9 |

C=C[C@H](O/C=C/CC(C)=O)c1ccc(OC)cc1

| bond | length (Å) |
| --- | --- |
| C1=C2 | 1.331 |
| C2-C3 | 1.504 |
| C3-O4 | 1.431 |
| O4-C5 | 1.358 |
| C5=C6 | 1.334 |
| C6-C7 | 1.492 |
| C7-C8 | 1.519 |
| C8-C9 | 1.508 |
| C8=O10 | 1.210 |
| C3-C11 | 1.506 |
| C11:C12 | 1.395 |
| C12:C13 | 1.385 |
| C13:C14 | 1.395 |
| C14-O15 | 1.360 |
| O15-C16 | 1.414 |
| C14:C17 | 1.393 |
| C17:C18 | 1.393 |
| C18:C11 | 1.388 |
| C1-H19 | 1.081 |
| C1-H20 | 1.080 |
| C2-H21 | 1.084 |
| C3-H22 | 1.097 |
| C5-H23 | 1.083 |
| C6-H24 | 1.079 |
| C7-H25 | 1.096 |
| C7-H26 | 1.093 |
| C9-H27 | 1.091 |
| C9-H28 | 1.085 |
| C9-H29 | 1.090 |
| C12-H30 | 1.083 |
| C13-H31 | 1.081 |
| C16-H32 | 1.091 |
| C16-H33 | 1.085 |
| C16-H34 | 1.091 |
| C17-H35 | 1.079 |
| C18-H36 | 1.082 |

| angle | value (degrees) |
| --- | --- |
| C1-C2-C3 | 125.2 |
| C2-C3-O4 | 105.2 |
| C2-C3-C11 | 113.9 |
| O4-C3-C11 | 112.2 |
| C3-O4-C5 | 116.8 |
| O4-C5-C6 | 128.3 |
| C5-C6-C7 | 121.2 |
| C6-C7-C8 | 113.5 |
| C7-C8-C9 | 115.9 |
| C7-C8-O10 | 122.1 |
| C9-C8-O10 | 122.0 |
| C3-C11-C12 | 120.5 |
| C3-C11-C18 | 120.8 |
| C12-C11-C18 | 118.7 |